## Computed conformers of Sc1ccc(-c2ccncc2)[nH]1 (gas phase, atoms numbered as in the SMILES, hydrogens last, ±0.4 kJ/mol)

conformer: shape, relative energy (kJ/mol)
- 1: H13-S1-C2-C3 96°; C4-C5-C6-C7 -162°, 0.00
- 2: H13-S1-C2-C3 93°; C4-C5-C6-C7 161°, 0.07